# Electron affinities of radicals (calculated, isolated molecules, 298.15 K, from a machine-learned potential, ±2 kJ/mol)

radical	anion	electron affinity (kJ/mol)
COOC(=O)[CH]C(C)=O	COOC(=O)[CH-]C(C)=O	288.8
[CH2]C(=O)CC(=O)OOC	[CH2-]C(=O)CC(=O)OOC	224.7
[NH]C1CCCN1	[NH-]C1CCCN1	100.0
NC1CCC[N]1	NC1CCC[N-]1	87.2
O=C[C]1CCCCC1O	O=C[C-]1CCCCC1O	203.8
[O]C1CCCCC1C=O	O=CC1CCCCC1[O-]	232.6
[CH2]C(=O)NC1CCNC1	[CH2-]C(=O)NC1CCNC1	170.2
CC(=O)[N]C1CCNC1	CC(=O)[N-]C1CCNC1	268.1
CC(=O)NC1CC[N]C1	CC(=O)NC1CC[N-]C1	112.2
C=CCCCC[CH]C=O	C=CCCCC[CH-]C=O	173.5